Computed geometry of O=C(N[C@H]1SC[C@H]2COCC[C@@H]2[C@@H]1Br)[C@H]1CCc2csc(F)c2N1, C16H20BrFN2O2S2 (isolated molecules, Å, at the energy minimum)

44
C16H20BrFN2O2S2
H 2.794 -1.049 -2.961
C 0.638 -2.548 1.623
H -0.574 -0.839 -4.281
H -3.340 0.652 2.583
S 0.274 -3.474 0.226
H -3.478 -1.230 0.850
C 0.387 0.758 -1.390
C -0.835 1.498 2.036
C -1.248 0.350 2.967
O -1.619 2.386 1.737
N 0.423 1.412 1.559
H 2.247 1.142 -2.381
H -0.132 -1.136 3.891
C 2.691 0.460 -0.402
C 0.161 -0.390 -3.616
H 2.332 -0.295 0.304
H -0.858 2.312 -0.560
C 1.849 0.413 -1.671
C -0.311 -1.621 1.929
H 3.735 0.228 -0.619
C -1.187 -2.596 0.013
H -2.933 -0.945 3.228
H -1.311 0.771 3.971
C -0.489 0.582 -2.642
H 0.999 0.671 1.925
S 2.730 2.083 0.396
C 0.953 2.326 0.565
H -1.822 -2.828 -0.824
H 0.814 3.354 0.899
C -1.386 -1.655 0.981
H 0.908 0.120 -4.234
O 0.770 -1.451 -2.902
C -2.552 -0.718 1.110
H 0.036 0.041 -0.637
Br 0.699 3.586 -1.963
H -1.467 0.202 -2.340
C 1.952 -1.007 -2.260
H -0.647 1.540 -3.139
N -0.226 -0.695 2.989
C 0.197 2.131 -0.755
F 1.759 -2.768 2.313
C -2.623 -0.163 2.532
H -2.444 0.117 0.412
H 2.136 -1.729 -1.462

Rotational constants (GHz): 0.254, 0.151, 0.128